Relaxed molecules: computed positions (bohr); atoms in the order of the SMILES, hydrogens last

OC[C@@H]1C=C[C@@H](Cl)C=C1

Bonds of each atom but hydrogen, with their lengths:
O1: C2 2.667, H10 1.817
C2: O1 2.667, C3 2.899, H11 2.070, H12 2.058
C3: C2 2.899, C4 2.828, C9 2.825, H13 2.073
C4: C3 2.828, C5 2.520, H14 2.050
C5: C4 2.520, C6 2.813, H15 2.045
C6: C5 2.813, Cl7 3.445, C8 2.812, H16 2.057
Cl7: C6 3.445
C8: C6 2.812, C9 2.518, H17 2.045
C9: C3 2.825, C8 2.518, H18 2.046

Angles: O1–C2–C3 113°, C2–C3–C4 110°, C2–C3–C9 111°, C4–C3–C9 112°, C3–C4–C5 124°, C4–C5–C6 123°, C5–C6–Cl7 108°, C5–C6–C8 114°, Cl7–C6–C8 109°, C6–C8–C9 123°, C3–C9–C8 124°

18
OC[C@@H]1C=C[C@@H](Cl)C=C1
O -3.474 -1.758 2.399
C -3.588 -1.767 -0.266
C -1.285 -0.505 -1.493
C 1.052 -1.979 -0.891
C 3.060 -1.017 0.290
C 3.225 1.686 1.051
Cl 5.948 3.088 -0.526
C 0.935 3.193 0.424
C -1.076 2.206 -0.725
H -1.852 -2.410 2.893
H -3.763 -3.697 -0.993
H -5.299 -0.738 -0.767
H -1.614 -0.599 -3.538
H 1.058 -3.958 -1.426
H 4.692 -2.183 0.689
H 3.706 1.868 3.043
H 0.972 5.170 0.944
H -2.697 3.396 -1.102

CC(=O)C[C@H](CO)C(N)=O

Bonds of each atom but hydrogen, with their lengths:
C1: C2 2.843, H11 2.060, H12 2.061, H13 2.051
C2: C1 2.843, O3 2.295, C4 2.857
O3: C2 2.295
C4: C2 2.857, C5 2.890, H14 2.070, H15 2.067
C5: C4 2.890, C6 2.881, C8 2.881, H16 2.064
C6: C5 2.881, O7 2.661, H17 2.060, H18 2.068
O7: C6 2.661, H19 1.820
C8: C5 2.881, N9 2.546, O10 2.314
N9: C8 2.546, H20 1.901, H21 1.896
O10: C8 2.314

Angles: C1–C2–O3 121°, C1–C2–C4 116°, O3–C2–C4 123°, C2–C4–C5 116°, C4–C5–C6 110°, C4–C5–C8 112°, C6–C5–C8 109°, C5–C6–O7 113°, C5–C8–N9 116°, C5–C8–O10 122°, N9–C8–O10 123°

21
CC(=O)C[C@H](CO)C(N)=O
C -4.292 4.020 -0.209
C -1.710 2.863 -0.484
O 0.113 4.130 -1.064
C -1.544 0.048 -0.026
C 0.987 -1.191 -0.666
C 0.575 -3.984 -1.241
O 2.841 -5.259 -1.805
C 2.870 -0.934 1.499
N 3.807 1.403 1.876
O 3.470 -2.746 2.807
H -5.128 3.483 1.596
H -5.528 3.297 -1.691
H -4.164 6.062 -0.354
H -3.047 -0.835 -1.142
H -2.060 -0.301 1.945
H 1.786 -0.268 -2.330
H -0.633 -4.151 -2.901
H -0.396 -4.873 0.354
H 3.786 -5.269 -0.250
H 3.226 2.854 0.794
H 5.040 1.659 3.294

C#CCC(=C)CO/C=C/Br

Bonds of each atom but hydrogen, with their lengths:
C1: C2 2.276, H11 2.005
C2: C1 2.276, C3 2.757
C3: C2 2.757, C4 2.852, H12 2.066, H13 2.063
C4: C3 2.852, C5 2.517, C6 2.824
C5: C4 2.517, H14 2.041, H15 2.041
C6: C4 2.824, O7 2.694, H16 2.073, H17 2.065
O7: C6 2.694, C8 2.551
C8: O7 2.551, C9 2.520, H18 2.041
C9: C8 2.520, Br10 3.556, H19 2.034
Br10: C9 3.556

Angles: C1–C2–C3 180°, C2–C3–C4 115°, C3–C4–C5 124°, C3–C4–C6 115°, C5–C4–C6 121°, C4–C6–O7 108°, C6–O7–C8 116°, O7–C8–C9 127°, C8–C9–Br10 120°

19
C#CCC(=C)CO/C=C/Br
C -3.970 2.426 6.390
C -2.680 1.344 4.858
C -1.121 0.040 2.995
C -1.313 1.086 0.349
C -2.700 3.088 -0.288
C 0.139 -0.358 -1.596
O 2.703 -0.537 -0.788
C 4.256 -1.894 -2.290
C 3.641 -3.022 -4.458
Br 6.104 -4.845 -6.262
H -5.097 3.368 7.755
H -1.633 -1.961 2.960
H 0.854 0.106 3.586
H -2.739 3.758 -2.216
H -3.822 4.080 1.099
H -0.621 -2.276 -1.797
H 0.046 0.586 -3.430
H 6.148 -1.983 -1.531
H 1.806 -3.003 -5.335

[N-]=[N+]=NCC(=O)OCF

Bonds of each atom but hydrogen, with their lengths:
N1: N2 2.137
N2: N1 2.137, N3 2.341
N3: N2 2.341, C4 2.748
C4: N3 2.748, C5 2.856, H10 2.052, H11 2.067
C5: C4 2.856, O6 2.260, O7 2.568
O6: C5 2.260
O7: C5 2.568, C8 2.652
C8: O7 2.652, F9 2.574, H12 2.049, H13 2.052
F9: C8 2.574

Angles: N1–N2–N3 172°, N2–N3–C4 114°, N3–C4–C5 113°, C4–C5–O6 126°, C4–C5–O7 110°, O6–C5–O7 125°, C5–O7–C8 115°, O7–C8–F9 109°

13
[N-]=[N+]=NCC(=O)OCF
N -0.391 6.655 -1.715
N -1.596 5.016 -1.060
N -3.159 3.375 -0.473
C -2.134 1.321 1.038
C -0.140 -0.190 -0.340
O 0.919 0.442 -2.234
O 0.311 -2.377 0.928
C 2.300 -3.853 -0.020
F 4.524 -2.975 0.933
H -3.701 0.086 1.517
H -1.302 1.983 2.810
H 1.988 -5.754 0.678
H 2.380 -3.735 -2.067

O/C=C/CCl

Bonds of each atom but hydrogen, with their lengths:
O1: C2 2.563, H6 1.815
C2: O1 2.563, C3 2.520, H7 2.040
C3: C2 2.520, C4 2.799, H8 2.048
C4: C3 2.799, Cl5 3.410, H9 2.052, H10 2.052
Cl5: C4 3.410

Angles: O1–C2–C3 126°, C2–C3–C4 121°, C3–C4–Cl5 112°

10
O/C=C/CCl
O 4.085 0.513 1.769
C 1.596 0.801 1.232
C 0.298 -0.429 -0.543
C -2.423 0.072 -0.968
Cl -4.341 -2.625 -0.147
H 4.781 -0.764 0.683
H 0.730 2.198 2.441
H 1.207 -1.844 -1.712
H -3.092 1.632 0.185
H -2.848 0.450 -2.940

CC(=O)N/C=N\Cc1cccs1

Bonds of each atom but hydrogen, with their lengths:
C1: C2 2.845, H13 2.056, H14 2.060, H15 2.052
C2: C1 2.845, O3 2.288, N4 2.617
O3: C2 2.288
N4: C2 2.617, C5 2.624, H16 1.905
C5: N4 2.624, N6 2.404, H17 2.045
N6: C5 2.404, C7 2.761
C7: N6 2.761, C8 2.841, H18 2.058, H19 2.072
C8: C7 2.841, C9 2.589, S12 3.250
C9: C8 2.589, C10 2.690, H20 2.043
C10: C9 2.690, C11 2.578, H21 2.037
C11: C10 2.578, S12 3.237, H22 2.035
S12: C8 3.250, C11 3.237

Angles: C1–C2–O3 123°, C1–C2–N4 115°, O3–C2–N4 122°, C2–N4–C5 122°, N4–C5–N6 127°, C5–N6–C7 118°, N6–C7–C8 114°, C7–C8–C9 128°, C7–C8–S12 121°, C9–C8–S12 111°, C8–C9–C10 113°, C9–C10–C11 112°, C10–C11–S12 112°, C8–S12–C11 92°

22
CC(=O)N/C=N\Cc1cccs1
C 2.058 -5.219 -1.369
C 0.212 -3.842 -3.039
O -0.221 -4.465 -5.198
N -0.945 -1.776 -1.924
C -2.419 -0.098 -3.302
N -3.647 1.777 -2.432
C -3.621 2.173 0.300
C -1.069 2.812 1.372
C 0.020 1.883 3.529
C 2.458 2.915 4.006
C 3.168 4.603 2.191
S 0.899 4.943 -0.093
H 1.779 -4.819 0.628
H 3.963 -4.639 -1.895
H 1.887 -7.235 -1.712
H -0.426 -1.290 -0.157
H -2.461 -0.512 -5.304
H -4.941 3.699 0.704
H -4.312 0.487 1.286
H -0.911 0.525 4.739
H 3.618 2.425 5.607
H 4.908 5.650 2.065